# Bond lengths and angles, calculated (gas phase, atoms numbered as in the SMILES, hydrogens last)

## CC(=O)N[C@H]1N[C@@]2(Cc3cnccn3)CC[C@H]2C[C@@H]1C(C)C

bond: length (Å)
- C1-C2: 1.507
- C2=O3: 1.221
- C2-N4: 1.360
- N4-C5: 1.441
- C5-N6: 1.464
- N6-C7: 1.460
- C7-C8: 1.538
- C8-C9: 1.499
- C9:C10: 1.400
- C10:N11: 1.334
- N11:C12: 1.333
- C12:C13: 1.389
- C13:N14: 1.333
- C7-C15: 1.548
- C15-C16: 1.547
- C16-C17: 1.546
- C17-C18: 1.521
- C18-C19: 1.541
- C19-C20: 1.537
- C20-C21: 1.526
- C20-C22: 1.525
- C19-C5: 1.531
- C17-C7: 1.553
- N14:C9: 1.339

angle: value (degrees)
- C1-C2-O3: 121.9
- C1-C2-N4: 115.9
- O3-C2-N4: 122.2
- C2-N4-C5: 121.4
- N4-C5-N6: 110.0
- N4-C5-C19: 110.4
- N6-C5-C19: 109.4
- C5-N6-C7: 110.0
- N6-C7-C8: 113.4
- N6-C7-C15: 116.5
- N6-C7-C17: 111.7
- C8-C7-C15: 112.8
- C8-C7-C17: 111.1
- C15-C7-C17: 88.7

## CS(=O)(=O)[C@H]1C[C@H]1/C=C\Cl

bond: length (Å)
- C1-S2: 1.764
- S2=O3: 1.436
- S2=O4: 1.432
- S2-C5: 1.755
- C5-C6: 1.499
- C6-C7: 1.501
- C7-C8: 1.472
- C8=C9: 1.332
- C9-Cl10: 1.729
- C7-C5: 1.521

angle: value (degrees)
- C1-S2-O3: 108.0
- C1-S2-O4: 108.2
- C1-S2-C5: 103.4
- O3-S2-O4: 120.0
- O3-S2-C5: 108.4
- O4-S2-C5: 107.6
- S2-C5-C6: 117.9
- S2-C5-C7: 122.0
- C6-C5-C7: 59.6
- C5-C6-C7: 60.9
- C6-C7-C8: 120.1
- C6-C7-C5: 59.4
- C8-C7-C5: 122.1
- C7-C8-C9: 124.9